Distorted molecules, calculated positions (pm) and forces (nN, ±0.014). Atoms in the order of the SMILES, hydrogens last

C=C[C@H](S/C=C\[N+](=O)[O-])c1ccc(F)cc1

Energy above the relaxed shape: 561 zJ

atom x y z Fx Fy Fz
C1 108.9 -42.5 277.5 -1.794 -6.395 -0.990
C2 57.9 14.8 171.1 -0.458 7.458 -0.934
C3 7.6 -41.2 38.3 1.598 0.136 6.669
S4 109.2 10.0 -88.4 2.368 1.584 -4.836
C5 265.3 -45.5 -39.2 -3.446 1.197 0.931
C6 378.5 -33.7 -103.9 3.276 -4.667 5.268
N7 392.8 6.4 -231.4 13.687 -1.470 3.372
O8 305.4 48.3 -287.5 -12.582 5.207 -8.606
O9 512.5 10.3 -269.7 -0.431 -0.686 -0.606
C10 -130.0 2.4 16.2 -6.140 -0.968 -3.606
C11 -233.8 -101.3 8.6 1.435 -1.546 1.088
C12 -366.4 -71.3 -25.6 -1.561 3.193 -0.631
C13 -395.5 70.9 -54.9 -3.944 -11.788 1.067
F14 -521.5 98.4 -87.8 0.124 0.924 0.065
C15 -298.0 154.0 -51.1 -3.558 15.905 -3.558
C16 -171.2 134.3 -29.1 6.042 -9.232 4.450
H17 101.0 -157.2 273.1 0.958 2.587 0.897
H18 124.0 5.2 370.5 0.842 0.761 0.918
H19 55.9 131.5 176.1 -0.267 -3.156 -0.479
H20 23.4 -144.4 57.5 -1.198 -2.254 -0.785
H21 269.8 -78.3 62.0 0.126 -0.653 0.930
H22 467.5 -79.8 -58.0 -0.749 1.100 -0.778
H23 -203.6 -212.2 34.0 -1.051 3.796 -0.877
H24 -457.2 -138.7 -33.9 2.690 0.789 0.400
H25 -329.9 276.0 -77.4 1.304 -5.728 1.067
H26 -97.1 203.2 -27.0 2.729 3.906 -0.432

C=C[C@H](CC#N)C[C@@H](C)C=C

Energy above the relaxed shape: 82 zJ

atom x y z Fx Fy Fz
C1 -113.1 -144.8 199.7 -1.146 0.563 -0.174
C2 -131.2 -32.1 131.1 0.383 -0.267 0.707
C3 -19.8 62.1 98.6 -4.293 1.129 -2.249
C4 -43.6 198.0 165.8 0.585 0.576 -2.387
C5 -167.5 262.2 120.5 -2.174 1.250 -1.131
N6 -265.8 311.5 79.5 2.446 -1.270 1.104
C7 -10.5 74.1 -53.5 0.968 4.674 -0.971
C8 33.9 -49.9 -127.3 -0.894 -0.947 0.188
C9 30.7 -29.7 -277.0 -2.453 1.074 -1.958
C10 171.3 -87.7 -89.4 -0.270 -4.539 2.412
C11 205.5 -205.1 -30.6 -3.832 0.277 -0.164
H12 -17.4 -172.9 237.0 0.937 -0.307 0.223
H13 -197.2 -206.8 224.4 -0.194 -0.431 0.028
H14 -230.1 -3.3 97.3 -0.058 -0.053 -0.064
H15 68.8 25.2 133.5 3.806 -1.660 1.743
H16 41.3 264.1 143.0 -0.478 -0.065 0.020
H17 -47.5 186.6 270.2 -0.168 -0.289 2.285
H18 -107.0 113.3 -94.3 0.849 -0.795 0.480
H19 63.3 162.5 -76.1 -1.587 -2.430 0.381
H20 -36.0 -132.1 -99.1 0.776 0.631 -0.405
H21 93.5 53.1 -311.2 0.527 -0.306 0.463
H22 59.3 -120.7 -332.5 -0.359 0.666 0.435
H23 -72.3 5.6 -309.5 1.562 -1.225 0.491
H24 247.1 -20.2 -108.2 2.344 2.474 -0.839
H25 302.6 -233.8 1.2 1.246 0.115 -0.044
H26 123.3 -277.4 -4.8 1.477 1.150 -0.571